Enthalpies of homolysis of CCCCC(C)C (computed, gas phase, 298.15 K, ±1.8 kJ/mol)

bond: radicals formed; enthalpy of homolysis (kJ/mol)
C-C: [CH2]CCC + C[CH]C (isopropyl radical); 364
C-C: C[CH]CCCC + [CH3] (methyl radical); 368
C-C: [CH2]C (ethyl radical) + [CH2]CC(C)C; 369
C-C: [CH2]CC + [CH2]C(C)C; 371
C-C: [CH3] (methyl radical) + [CH2]CCC(C)C; 374
C-H: CCCC[C](C)C + [H] (hydrogen atom); 405
C-H: CC[CH]CC(C)C + [H] (hydrogen atom); 412
C-H: C[CH]CCC(C)C + [H] (hydrogen atom); 413
C-H: CCC[CH]C(C)C + [H] (hydrogen atom); 414
C-H: [CH2]CCCC(C)C + [H] (hydrogen atom); 424
C-H: [CH2]C(C)CCCC + [H] (hydrogen atom); 425